Calculated effects of one substituent (gas phase, 298.15 K, from a machine-learned potential, ±2 kJ/mol):

**Bond dissociation enthalpy**

| substituent | molecule | product | bond dissociation enthalpy (kJ/mol) |
| --- | --- | --- | --- |
| silyl | CP(C)CC(=O)C(O)[SiH3] | CP(C)CC(=O)C([O])[SiH3] + [H] | 417 |
| acetamido | CC(=O)NC(O)C(=O)CP(C)C | CC(=O)NC([O])C(=O)CP(C)C + [H] | 440 |
| chloromethyl | CP(C)CC(=O)C(O)CCl | CP(C)CC(=O)C([O])CCl + [H] | 447 |
| propargyl | C#CCC(O)C(=O)CP(C)C | C#CCC([O])C(=O)CP(C)C + [H] | 448 |
| H | CP(C)CC(=O)CO | CP(C)CC(=O)C[O] + [H] | 449 |
| isopropyl | CC(C)C(O)C(=O)CP(C)C | CC(C)C([O])C(=O)CP(C)C + [H] | 451 |
| carboxy | CP(C)CC(=O)C(O)C(=O)O | CP(C)CC(=O)C([O])C(=O)O + [H] | 462 |

| substituent | molecule | product | bond dissociation enthalpy (kJ/mol) |
| --- | --- | --- | --- |
| cyano | N#CC(N)CC(F)(F)F | N#C[CH]N + [CH2]C(F)(F)F | 308 |
| dimethylphosphino | CP(C)C(N)CC(F)(F)F | CP(C)[CH]N + [CH2]C(F)(F)F | 337 |
| methylsulfonyl | CS(=O)(=O)C(N)CC(F)(F)F | CS(=O)(=O)[CH]N + [CH2]C(F)(F)F | 343 |
| fluoromethyl | NC(CF)CC(F)(F)F | N[CH]CF + [CH2]C(F)(F)F | 351 |
| H | NCCC(F)(F)F | [CH2]N + [CH2]C(F)(F)F | 358 |
| methyl | CC(N)CC(F)(F)F | C[CH]N + [CH2]C(F)(F)F | 360 |
| ethyl | CCC(N)CC(F)(F)F | CC[CH]N + [CH2]C(F)(F)F | 361 |

**Deprotonation enthalpy**

| substituent | molecule | product | deprotonation enthalpy (kJ/mol) |
| --- | --- | --- | --- |
| difluoromethyl | O=C(CC(F)F)CC(O)[SiH3] | O=C([CH-]C(F)F)CC(O)[SiH3] | 1411 |
| cyanomethyl | N#CCCC(=O)CC(O)[SiH3] | N#CC[CH-]C(=O)CC(O)[SiH3] | 1421 |
| 4-methoxyphenyl | COc1ccc(CC(=O)CC(O)[SiH3])cc1 | COc1ccc([CH-]C(=O)CC(O)[SiH3])cc1 | 1423 |
| methylthio | CSCC(=O)CC(O)[SiH3] | CS[CH-]C(=O)CC(O)[SiH3] | 1438 |
| acetoxy | CC(=O)OCC(=O)CC(O)[SiH3] | CC(=O)O[CH-]C(=O)CC(O)[SiH3] | 1452 |
| H | CC(=O)CC(O)[SiH3] | [CH2-]C(=O)CC(O)[SiH3] | 1480 |